Bond dissociation enthalpy by substituent, calculated (isolated molecules, 298.15 K, ±0.02 eV)

{"substituent": "isopropyl", "molecule": "CC(C)CS(=O)(=O)NCS(C)(=O)=O", "product": "CC(C)CS([NH])(=O)=O + [CH2]S(C)(=O)=O", "bond_dissociation_enthalpy_ev": 3.955}
{"substituent": "ethyl", "molecule": "CCCS(=O)(=O)NCS(C)(=O)=O", "product": "CCCS([NH])(=O)=O + [CH2]S(C)(=O)=O", "bond_dissociation_enthalpy_ev": 3.956}
{"substituent": "cyclopropyl", "molecule": "CS(=O)(=O)CNS(=O)(=O)CC1CC1", "product": "[CH2]S(C)(=O)=O + [NH]S(=O)(=O)CC1CC1", "bond_dissociation_enthalpy_ev": 3.985}
{"substituent": "mercapto", "molecule": "CS(=O)(=O)CNS(=O)(=O)CS", "product": "[CH2]S(C)(=O)=O + [NH]S(=O)(=O)CS", "bond_dissociation_enthalpy_ev": 3.990}
{"substituent": "dimethylamino", "molecule": "CN(C)CS(=O)(=O)NCS(C)(=O)=O", "product": "CN(C)CS([NH])(=O)=O + [CH2]S(C)(=O)=O", "bond_dissociation_enthalpy_ev": 4.009}
{"substituent": "acetamido", "molecule": "CC(=O)NCS(=O)(=O)NCS(C)(=O)=O", "product": "CC(=O)NCS([NH])(=O)=O + [CH2]S(C)(=O)=O", "bond_dissociation_enthalpy_ev": 4.031}
{"substituent": "chloro", "molecule": "CS(=O)(=O)CNS(=O)(=O)CCl", "product": "[CH2]S(C)(=O)=O + [NH]S(=O)(=O)CCl", "bond_dissociation_enthalpy_ev": 4.032}
{"substituent": "formyl", "molecule": "CS(=O)(=O)CNS(=O)(=O)CC=O", "product": "[CH2]S(C)(=O)=O + [NH]S(=O)(=O)CC=O", "bond_dissociation_enthalpy_ev": 4.032}
{"substituent": "carbamoyl", "molecule": "CS(=O)(=O)CNS(=O)(=O)CC(N)=O", "product": "[CH2]S(C)(=O)=O + [NH]S(=O)(=O)CC(N)=O", "bond_dissociation_enthalpy_ev": 4.033}
{"substituent": "methylsulfonyl", "molecule": "CS(=O)(=O)CNS(=O)(=O)CS(C)(=O)=O", "product": "[CH2]S(C)(=O)=O + CS(=O)(=O)CS([NH])(=O)=O", "bond_dissociation_enthalpy_ev": 4.046}
{"substituent": "fluoro", "molecule": "CS(=O)(=O)CNS(=O)(=O)CF", "product": "[CH2]S(C)(=O)=O + [NH]S(=O)(=O)CF", "bond_dissociation_enthalpy_ev": 4.073}
{"substituent": "methylthio", "molecule": "CSCS(=O)(=O)NCS(C)(=O)=O", "product": "CSCS([NH])(=O)=O + [CH2]S(C)(=O)=O", "bond_dissociation_enthalpy_ev": 4.088}

{"substituent": "acetoxy", "molecule": "CC(=O)OCNC(=O)C(N)CO", "product": "CC(=O)OCN[C]=O + N[CH]CO", "bond_dissociation_enthalpy_ev": 3.607}
{"substituent": "amino", "molecule": "NCNC(=O)C(N)CO", "product": "NCN[C]=O + N[CH]CO", "bond_dissociation_enthalpy_ev": 3.675}
{"substituent": "ethyl", "molecule": "CCCNC(=O)C(N)CO", "product": "CCCN[C]=O + N[CH]CO", "bond_dissociation_enthalpy_ev": 3.683}
{"substituent": "ethynyl", "molecule": "C#CCNC(=O)C(N)CO", "product": "C#CCN[C]=O + N[CH]CO", "bond_dissociation_enthalpy_ev": 3.690}
{"substituent": "acetamido", "molecule": "CC(=O)NCNC(=O)C(N)CO", "product": "CC(=O)NCN[C]=O + N[CH]CO", "bond_dissociation_enthalpy_ev": 3.694}
{"substituent": "benzyl", "molecule": "NC(CO)C(=O)NCCc1ccccc1", "product": "N[CH]CO + O=[C]NCCc1ccccc1", "bond_dissociation_enthalpy_ev": 3.704}
{"substituent": "acetyl", "molecule": "CC(=O)CNC(=O)C(N)CO", "product": "CC(=O)CN[C]=O + N[CH]CO", "bond_dissociation_enthalpy_ev": 3.714}
{"substituent": "chloro", "molecule": "NC(CO)C(=O)NCCl", "product": "N[CH]CO + O=[C]NCCl", "bond_dissociation_enthalpy_ev": 3.721}
{"substituent": "hydroxy", "molecule": "NC(CO)C(=O)NCO", "product": "N[CH]CO + O=[C]NCO", "bond_dissociation_enthalpy_ev": 3.723}
{"substituent": "mercapto", "molecule": "NC(CO)C(=O)NCS", "product": "N[CH]CO + O=[C]NCS", "bond_dissociation_enthalpy_ev": 3.726}
{"substituent": "carbamoyl", "molecule": "NC(=O)CNC(=O)C(N)CO", "product": "NC(=O)CN[C]=O + N[CH]CO", "bond_dissociation_enthalpy_ev": 3.732}
{"substituent": "nitro", "molecule": "NC(CO)C(=O)NC[N+](=O)[O-]", "product": "N[CH]CO + O=[C]NC[N+](=O)[O-]", "bond_dissociation_enthalpy_ev": 3.819}

{"substituent": "fluoro", "molecule": "COC(O)C(=O)OCF", "product": "COC(O)[C]=O + [O]CF", "bond_dissociation_enthalpy_ev": 4.161}
{"substituent": "bromo", "molecule": "COC(O)C(=O)OCBr", "product": "COC(O)[C]=O + [O]CBr", "bond_dissociation_enthalpy_ev": 4.200}
{"substituent": "acetoxy", "molecule": "COC(O)C(=O)OCOC(C)=O", "product": "COC(O)[C]=O + CC(=O)OC[O]", "bond_dissociation_enthalpy_ev": 4.255}
{"substituent": "methoxy", "molecule": "COCOC(=O)C(O)OC", "product": "COC[O] + COC(O)[C]=O", "bond_dissociation_enthalpy_ev": 4.280}
{"substituent": "methylthio", "molecule": "COC(O)C(=O)OCSC", "product": "COC(O)[C]=O + CSC[O]", "bond_dissociation_enthalpy_ev": 4.286}
{"substituent": "mercapto", "molecule": "COC(O)C(=O)OCS", "product": "COC(O)[C]=O + [O]CS", "bond_dissociation_enthalpy_ev": 4.386}
{"substituent": "aminomethyl", "molecule": "COC(O)C(=O)OCCN", "product": "COC(O)[C]=O + NCC[O]", "bond_dissociation_enthalpy_ev": 4.406}
{"substituent": "methylsulfonyl", "molecule": "COC(O)C(=O)OCS(C)(=O)=O", "product": "COC(O)[C]=O + CS(=O)(=O)C[O]", "bond_dissociation_enthalpy_ev": 4.407}
{"substituent": "amino", "molecule": "COC(O)C(=O)OCN", "product": "COC(O)[C]=O + NC[O]", "bond_dissociation_enthalpy_ev": 4.413}
{"substituent": "isopropyl", "molecule": "COC(O)C(=O)OCC(C)C", "product": "COC(O)[C]=O + CC(C)C[O]", "bond_dissociation_enthalpy_ev": 4.451}
{"substituent": "acetamido", "molecule": "COC(O)C(=O)OCNC(C)=O", "product": "COC(O)[C]=O + CC(=O)NC[O]", "bond_dissociation_enthalpy_ev": 4.458}
{"substituent": "methoxycarbonyl", "molecule": "COC(=O)COC(=O)C(O)OC", "product": "COC(=O)C[O] + COC(O)[C]=O", "bond_dissociation_enthalpy_ev": 4.488}